Computed reaction energies (isolated molecules, 298.15 K, ±0.7 kcal/mol):

reaction,reaction enthalpy (kcal/mol)
N#CSc1cccc(O)c1 + ClCl -> N#CSc1cc(O)cc(Cl)c1 + Cl,-28.3
N#Cc1[nH]cc2ccncc12 + O -> NC(=O)c1[nH]cc2ccncc12,-22.8
N#Cc1[nH]cnc1NO + C -> C#N + Cc1[nH]cnc1NO,8.3